Interaction energies, computed (gas phase, molecules kept rigid in the shapes that they have in contact, zero with the same shapes far apart, ±0.1 kcal/mol)

**NCC[SiH3] and pyridine, c1ccncc1, H···N**

distance (Å),energy (kcal/mol)
1.81,-2.9
2.01,-5.2
2.21,-5.7
2.41,-5.4
2.61,-4.8
2.91,-3.9
3.21,-3.0
3.71,-1.9
4.21,-1.2
5.21,-0.6
6.21,-0.3
8.21,-0.1

**phenol, Oc1ccccc1 and 2-pyridone, O=c1cccc[nH]1, H···O**

distance (Å),energy (kcal/mol)
1.33,-4.8
1.53,-12.5
1.73,-14.1
1.93,-13.3
2.13,-11.5
2.43,-8.6
2.73,-6.2
3.23,-3.6
3.73,-2.1
4.73,-0.9
5.73,-0.4
7.73,-0.2

**hydrogen cyanide, C#N and carbon dioxide, O=C=O, N···C**

distance (Å),energy (kcal/mol)
2.57,-0.7
2.77,-1.9
2.97,-2.1
3.17,-2.0
3.37,-1.7
3.67,-1.3
3.97,-0.9
4.47,-0.6
4.97,-0.4
5.97,-0.2
6.97,-0.1
8.97,0.0

**N#CC#[N+][O-] and chloroform, ClC(Cl)Cl, C···Cl**

distance (Å),energy (kcal/mol)
3.09,-2.1
3.29,-3.6
3.49,-4.0
3.69,-3.8
3.89,-3.3
4.19,-2.6
4.49,-2.0
4.99,-1.2
5.49,-0.7
6.49,-0.3
7.49,-0.1
9.49,0.0

**CP(C)CCCl and trimethylamine, CN(C)C, Cl···H**

distance (Å),energy (kcal/mol)
2.57,-3.9
2.77,-5.2
2.97,-5.5
3.17,-5.3
3.37,-4.9
3.67,-4.1
3.97,-3.4
4.47,-2.3
4.97,-1.6
5.97,-0.7
6.97,-0.4
8.97,-0.1

**acetate, CC(=O)[O-] and ethylene oxide, C1CO1, O···C**

distance (Å),energy (kcal/mol)
2.82,-6.6
3.02,-10.3
3.22,-11.1
3.42,-10.7
3.62,-9.7
3.92,-8.1
4.22,-6.7
4.72,-4.9
5.22,-3.7
6.22,-2.3
7.22,-1.5
9.22,-0.9